Geometry (computed, gas phase, Å, at the energy minimum):

42
C18H22OS
C -0.0483 -4.3367 -3.8084
H 0.7152 -4.7083 -4.4768
C -1.2248 3.0209 0.5096
C -0.7932 -2.6918 -2.2008
H 3.5956 -0.9607 2.7012
H 4.6887 0.3767 2.3522
H -2.4022 3.3349 -1.2789
C 2.5902 0.8694 2.1162
O 0.1770 1.3032 2.3927
H -3.2802 3.2174 1.1679
C -2.2395 -4.5239 -2.8310
C 2.5806 0.5330 0.6279
C -1.2754 1.5150 0.4307
C -2.0107 -3.3729 -2.0892
C 3.7298 0.1182 2.7994
H 1.4050 0.7498 3.8957
H 1.0679 -0.5352 2.7276
C -0.0710 0.6856 -0.0364
C 1.2903 0.5332 2.8334
H 2.3534 -0.5233 0.4632
H -1.4416 -5.9050 -4.2691
C -0.3323 -0.4945 -0.8117
H -0.6611 3.2930 -1.5683
C -1.2605 -5.0094 -3.6920
H 3.5712 0.7199 0.2093
H -2.2202 1.1181 0.0756
S 1.4598 1.5228 -0.3888
H -1.4000 4.7148 -0.8264
H -3.1835 -5.0417 -2.7375
H -2.1087 3.0832 2.4860
H 1.1261 -2.6576 -3.1573
C -1.4314 3.6264 -0.8729
H -2.7688 -2.9918 -1.4200
H -2.2571 4.5934 1.5797
H 3.7776 0.3556 3.8619
H -0.2423 3.3091 0.8816
C -0.5649 0.6677 1.4180
H 2.7516 1.9453 2.2191
C -0.5507 -1.5065 -1.4402
C 0.1874 -3.1853 -3.0693
C -2.2801 3.5068 1.4971
H -1.0186 -0.2687 1.7291

Structure: CC(C)[C@@H]1[C@@H]2OC[C@@H](C)CS[C@]12C#Cc1ccccc1

30
C12H14O4
C 1.1647 -1.9646 -0.8597
H -0.5045 -1.9308 2.5951
H 2.7139 -0.5769 -1.1492
O 0.6715 -2.1242 0.4287
H -2.8549 1.1368 -0.2390
C -1.7432 2.4626 1.0382
C -2.1075 1.2167 0.5379
C 1.2284 -1.4240 1.4650
O 2.3793 -1.0951 1.4859
H -2.2131 3.3587 0.6581
C 0.1873 -1.0966 2.4998
C 1.6281 -0.5808 -1.2400
C -0.2849 0.0927 -2.7388
O 1.1192 -2.9015 -1.5975
C -1.5057 0.0637 1.0283
H -1.7766 -0.8988 0.6174
H 1.4404 -1.0622 -3.3258
H 0.5980 1.4692 3.2797
H -0.9008 -1.7530 -2.6221
C -0.1658 1.3986 2.5164
H -0.4840 3.5165 2.4226
C 1.1973 -0.2325 -2.6605
O -1.1020 -0.9250 -2.1777
H 1.7598 0.6363 -3.0053
H -0.5713 0.2936 -3.7746
H 0.6880 -0.9167 3.4468
H -0.5009 0.9852 -2.1511
C -0.7723 2.5516 2.0301
H 1.2436 0.1531 -0.5320
C -0.5319 0.1474 2.0235

Structure: O=C(CCCO)OC(=O)Cc1ccccc1

22
C7H6F4N2O2S
H 1.8987 1.2895 -0.3737
C 0.8232 1.2960 -0.5181
F 1.7034 0.2043 1.8399
F 0.3387 -1.1828 -2.4467
O -1.4517 -2.0161 0.8550
H -2.1588 -2.6510 1.0010
H -1.3580 1.3533 2.0334
C 0.2411 -0.0114 0.0166
H -0.0656 -0.6984 2.0782
C 1.3478 -1.3903 -1.5951
N -2.0185 -1.1388 -0.0405
F 2.3486 -0.5994 -1.9851
H 0.1591 1.8565 2.8055
H 0.5872 1.4713 -1.5648
N -2.2269 1.3687 -2.2114
C -1.2186 -0.2022 -0.4079
S 0.0380 2.5881 0.4869
C -0.2848 1.4674 1.8936
O 0.9930 -1.1846 -0.3129
C 0.3558 0.1447 1.5420
C -1.7974 0.6764 -1.3895
F 1.7457 -2.6413 -1.7061

Structure: N#C/C(=N/O)[C@@]1(OC(F)(F)F)CSC[C@@H]1F

22
C7H6F4N2O2S
C -0.7811 1.5327 -1.5170
H -1.0366 -1.7340 0.6913
F 1.0944 -1.0203 1.9713
C 0.1033 -0.0421 0.0899
O -0.4345 -2.2728 -1.6074
C 0.7546 0.2185 1.4585
C -1.2292 -0.6978 0.4288
F -0.6470 0.6019 -2.4625
S -1.8982 0.1984 1.8603
H -0.2708 1.9538 2.1826
N 0.8680 -1.8439 -1.5634
H -1.9400 -0.6705 -0.3888
F -0.4225 2.6996 -2.0151
C 2.4243 -0.3723 -0.7942
O -0.0007 1.2932 -0.4402
H -0.0619 0.6562 3.3804
N 3.4962 0.0614 -0.7475
H -0.3913 -3.0041 -2.2299
C 1.0609 -0.8386 -0.7901
C -0.2792 0.8782 2.3390
F -2.0736 1.5940 -1.2082
H 1.6648 0.8084 1.3620

Structure: N#C/C(=N/O)[C@@]1(OC(F)(F)F)CSC[C@H]1F

22
C7H6F4N2O2S
C -0.3807 -0.4721 1.8219
C -1.8830 -0.6822 -1.4831
N 1.4794 0.0421 -1.1608
H -1.3480 -0.2184 2.2480
H -0.2390 1.8127 -0.6935
C 0.8153 -0.7059 -0.3611
F -1.6091 1.8296 0.7691
H -0.1637 -1.5234 1.9948
N 1.3878 -3.1897 0.1207
F -3.1358 -1.0572 -1.6393
C -0.3770 1.4085 0.3034
H 2.9327 0.0452 -2.3020
O 2.5399 -0.6182 -1.7276
C 0.7036 1.8681 1.2652
C 1.1549 -2.0811 -0.1151
F -1.1072 -1.5248 -2.1699
H 0.3804 2.7885 1.7440
H 1.6392 2.0377 0.7395
S 0.9487 0.5440 2.5023
F -1.7259 0.5231 -2.0328
O -1.6159 -0.6976 -0.1617
C -0.3967 -0.1289 0.3379

Structure: N#C/C(=N\O)[C@@]1(OC(F)(F)F)CSC[C@@H]1F

21
C5H11N3O2
C 0.2317 -1.9946 -0.9111
H -1.7068 2.2911 1.9080
C -0.2334 1.0502 0.9899
H -2.7351 2.9816 -0.0470
N -2.0784 2.2182 -0.1283
H -0.7726 -2.0491 -1.3220
C 1.5024 -1.2377 1.0266
H 0.6320 1.0990 1.6374
H 0.6235 -2.9952 -0.7509
H -1.5842 2.3493 -1.0021
H 1.2582 -1.0565 2.0722
N 0.2894 -1.2044 0.2385
H 1.9523 -2.2246 0.9427
C -0.4682 -0.0325 0.2436
O 1.0213 -2.1303 -3.1189
H -1.3348 -0.0588 -0.4041
C -1.1295 2.2546 0.9812
H -0.4977 3.1506 0.9781
O 1.7291 -0.4545 -1.9307
N 1.0762 -1.4680 -2.0963
H 2.2247 -0.4886 0.6932

Structure: CN(/C=C/CN)C[N+](=O)[O-]